Reaction enthalpies from bond strengths, computed (isolated molecules, 298.15 K, bond dissociation enthalpies in kJ/mol, ±2 kJ/mol)

CC(=O)NCC(N)C=O + [H][H] → C=O + CC(=O)NCCN: ΔH 5 kJ/mol
  broken: C-C in CC(=O)NCC(N)C=O 320, H-H in [H][H] 435
  formed: C-H in C=O 368, C-H in CC(=O)NCCN 382